Proton affinities, computed (gas phase, 298.15 K, from a machine-learned potential, ±0.5 kcal/mol):

N#CC(CC1CO1)B(O)O:

ion formed: atom, proton affinity (kcal/mol)
[NH+]#CC(CC1CO1)B(O)O: N, 198.8
N#CC(CC1C[OH+]1)B(O)O: O, 192.4
N#CC(CC1CO1)B(O)[OH2+]: O, 184.0

O=C(O)CCCCCC(F)(F)F:

OC(=[OH+])CCCCCC(F)(F)F: O, 196.3

COC(=O)c1ccc(C(C)C)nc1:

COC(=O)c1ccc(C(C)C)[nH+]c1: N, 226.1
COC(=[OH+])c1ccc(C(C)C)nc1: O, 200.9
C[OH+]C(=O)c1ccc(C(C)C)nc1: O, 179.1

O=CCNCC=O:

O=CC[NH2+]CC=O: N, 218.1
O=CCNCC=[OH+]: O, 207.5

O=C(NCCl)c1cccc(Cc2ccccc2)c1:

[OH+]=C(NCCl)c1cccc(Cc2ccccc2)c1: O, 214.0

CN(C)C1CCCCO1:

C[NH+](C)C1CCCCO1: N, 231.0

COC(=O)C1CCN(C(C)=O)C1:

COC(=O)C1CCN(C(C)=[OH+])C1: O, 221.0

N#CC1CCC(C(F)=CC2CCCC2)C1:

[NH+]#CC1CCC(C(F)=CC2CCCC2)C1: N, 195.6

CC(N)(O)c1ccc(C#N)cc1:

CC([NH3+])(O)c1ccc(C#N)cc1: N, 211.3
CC(N)(O)c1ccc(C#[NH+])cc1: N, 198.4

C[Si](C)(C)NC(=O)O:

C[Si](C)(C)NC(O)=[OH+]: O, 205.1